Distorted molecules, calculated positions (pm) and forces (nN, ±0.014). Atoms in the order of the SMILES, hydrogens last

CN(C)CN(C)C=O:

Energy above the relaxed shape: 247 zJ

atom  x (pm)  y (pm)  z (pm)  Fx (nN)  Fy (nN)  Fz (nN)
C1    -122.5  -20.4   131.6   3.224    -3.371   -3.692
N2    10.9    39.3    93.4    -5.865   3.759    4.265
C3    85.5    58.7    218.2   0.779    -0.856   -2.551
C4    75.3    -23.4   -10.6   5.419    -3.530   0.291
N5    11.8    -25.3   -140.0  2.547    6.104    4.568
C6    -1.6    98.2    -204.6  2.271    6.078    6.450
C7    -30.9   -130.3  -194.1  -6.156   -10.954  -2.464
O8    -95.5   -139.9  -300.5  2.328    0.370    2.225
H9    -178.2  -33.5   35.2    0.145    0.316    1.671
H10   -175.1  40.7    201.6   -0.273   0.465    0.574
H11   -100.7  -127.7  170.8   -0.995   2.450    -0.365
H12   110.8   -35.9   264.2   0.227    -1.020   0.354
H13   178.2   107.3   192.3   0.503    0.659    0.388
H14   28.5    113.6   290.6   -0.446   0.794    0.024
H15   85.9    -132.7  23.1    0.777    1.250    -1.616
H16   181.3   26.8    -20.5   -2.883   -1.729   0.167
H17   94.0    141.1   -226.5  1.295    -0.010   -0.751
H18   -45.6   180.8   -136.7  0.697    -2.558   -0.827
H19   -59.6   99.7    -284.4  -3.916   -1.071   -5.897
H20   -23.7   -225.6  -118.9  0.322    2.852    -2.812

NCC(=O)/C=C/C1CC1:

Energy above the relaxed shape: 53 zJ

atom  x (pm)  y (pm)  z (pm)  Fx (nN)  Fy (nN)  Fz (nN)
N1    174.0   2.4     -362.5  -0.031   2.865    -1.596
C2    114.0   -43.4   -242.6  -0.730   -1.334   1.980
C3    73.2    62.4    -139.3  -1.354   -2.085   0.222
O4    87.4    179.5   -162.9  0.260    1.060    0.252
C5    5.5     8.2     -13.0   2.502    0.913    -4.784
C6    -33.8   93.6    76.1    -1.852   1.918    6.001
C7    -94.7   55.7    212.2   0.438    -1.512   -2.812
C8    -186.6  -67.6   212.9   -0.813   1.267    2.391
C9    -52.9   -75.5   281.3   -0.305   1.341    -1.201
H10   253.4   63.0    -338.9  -0.449   -0.674   -0.172
H11   107.5   70.7    -404.9  1.130    -1.237   0.391
H12   23.3    -101.2  -267.6  0.335    0.258    0.286
H13   180.1   -114.7  -190.8  -0.195   0.197    -0.239
H14   -6.4    -95.7   -6.0    -0.126   -2.075   0.312
H15   -19.6   200.4   60.6    0.103    -0.356   -0.273
H16   -121.7  139.2   274.0   -0.178   0.091    0.323
H17   -201.5  -119.4  119.2   0.128    0.069    0.122
H18   -275.7  -59.4   278.8   1.181    -0.308   -1.119
H19   22.6    -130.7  228.2   0.386    -0.153   0.069
H20   -41.9   -72.0   388.8   -0.432   -0.245   -0.152

Cc1ccc([C@@H]2CC[C@H]2C(N)=O)cc1:

Energy above the relaxed shape: 1116 zJ

atom  x (pm)  y (pm)  z (pm)  Fx (nN)  Fy (nN)  Fz (nN)
C1    -101.6  -8.6    422.9   -5.500   -5.176   4.103
C2    -73.9   -14.3   286.1   1.566    -4.761   -3.880
C3    24.2    60.0    234.4   2.157    1.966    -3.694
C4    81.0    63.0    109.9   -9.272   -10.177  -0.369
C5    34.7    -33.8   18.9    -6.538   -4.407   -0.825
C6    69.0    -53.8   -131.8  1.864    -3.566   13.716
C7    214.8   -60.1   -157.4  1.165    6.751    -0.617
C8    179.4   37.3    -280.2  3.657    -7.529   -6.286
C9    56.1    53.0    -210.2  -7.811   19.165   -7.104
C10   -85.7   90.4    -296.9  2.751    -3.850   -5.361
N11   -202.1  97.9    -217.4  21.151   2.659    6.309
O12   -80.7   84.4    -427.6  -1.233   1.137    9.144
C13   -76.7   -119.1  64.1    0.157    -3.559   3.170
C14   -117.4  -119.8  206.7   2.098    3.286    -6.348
H15   -102.6  82.8    464.0   0.376    5.604    2.099
H16   -56.5   -75.3   496.6   1.252    -0.249   -0.965
H17   -207.0  -43.2   428.6   0.313    0.504    0.700
H18   67.0    128.9   290.6   2.504    4.952    5.107
H19   149.6   112.6   68.2    8.805    7.634    -2.790
H20   11.9    -123.8  -172.0  -3.273   -6.603   -1.929
H21   253.5   -148.6  -188.9  2.661    -3.727   -0.070
H22   268.9   10.7    -85.3   -0.518   -2.939   -1.091
H23   164.6   -39.6   -377.3  0.572    3.548    3.576
H24   253.6   110.5   -304.9  -0.347   1.123    -0.298
H25   64.8    154.5   -157.1  -0.052   -1.914   -0.021
H26   -269.0  87.9    -269.9  -16.079  -2.142   -8.723
H27   -169.3  91.2    -122.5  -2.859   -0.369   0.495
H28   -122.7  -217.6  8.6     2.377    4.621    1.191
H29   -185.0  -189.9  242.2   -1.946   -1.982   0.762